Conformers (calculated, isolated molecules, atoms numbered as in the SMILES, hydrogens last, machine-learned potential, ±0.4 kJ/mol)

CC(C)(C)[C@@H]1[C@@H](C(=O)O)[C@@H](CO)[C@@](Br)(C(=O)O)[C@@H]1Cl:

| conformer | shape | ΔE (kJ/mol) |
| --- | --- | --- |
| 1 | C1-C2-C5-C6 -65°; C5-C6-C7-O8 32°; C6-C7-O9-H31 -173°; C6-C10-C11-O12 50°; C10-C11-O12-H35 65°; hydrogen bond O12-H···O16 1.86 Å | 0.00 |
| 2 | C1-C2-C5-C6 53°; C5-C6-C7-O8 -150°; C6-C7-O9-H31 176°; C6-C10-C11-O12 -68°; C10-C11-O12-H35 78°; hydrogen bond O12-H···O8 2.15 Å | 4.18 |
| 3 | C1-C2-C5-C6 50°; C5-C6-C7-O8 56°; C6-C7-O9-H31 -180°; C6-C10-C11-O12 -64°; C10-C11-O12-H35 177° | 5.23 |
| 4 | C1-C2-C5-C6 48°; C5-C6-C7-O8 -134°; C6-C7-O9-H31 179°; C6-C10-C11-O12 -172°; C10-C11-O12-H35 -70° | 12.68 |

CC(C)(C)[C@@H]1[C@@H](C(=O)O)[C@@H](CO)[C@@](Br)(C(=O)O)[C@H]1Cl:

| conformer | shape | ΔE (kJ/mol) |
| --- | --- | --- |
| 1 | C1-C2-C5-C6 64°; C5-C6-C7-O8 21°; C6-C7-O9-H31 -176°; C6-C10-C11-O12 -147°; C10-C11-O12-H35 -67°; hydrogen bond O12-H···O16 1.93 Å | 0.00 |
| 2 | C1-C2-C5-C6 64°; C5-C6-C7-O8 36°; C6-C7-O9-H31 -177°; C6-C10-C11-O12 -78°; C10-C11-O12-H35 101°; hydrogen bond O12-H···O8 2.18 Å | 0.08 |
| 3 | C1-C2-C5-C6 179°; C5-C6-C7-O8 -16°; C6-C7-O9-H31 176°; C6-C10-C11-O12 -61°; C10-C11-O12-H35 81° | 3.56 |
| 4 | C1-C2-C5-C6 -56°; C5-C6-C7-O8 38°; C6-C7-O9-H31 -177°; C6-C10-C11-O12 -80°; C10-C11-O12-H35 100°; hydrogen bond O12-H···O8 2.19 Å | 4.31 |
| 5 | C1-C2-C5-C6 -58°; C5-C6-C7-O8 38°; C6-C7-O9-H31 -178°; C6-C10-C11-O12 54°; C10-C11-O12-H35 -78°; hydrogen bond O12-H···O8 2.01 Å | 6.30 |

CC(C)(C)[C@@H]1[C@@H](C(=O)O)[C@H](CO)[C@](Br)(C(=O)O)[C@H]1Cl:

| conformer | shape | ΔE (kJ/mol) |
| --- | --- | --- |
| 1 | C1-C2-C5-C6 73°; C5-C6-C7-O8 10°; C6-C7-O9-H31 -178°; C6-C10-C11-O12 -54°; C10-C11-O12-H35 -81°; hydrogen bond O12-H···O16 2.04 Å | 0.00 |
| 2 | C1-C2-C5-C6 -55°; C5-C6-C7-O8 15°; C6-C7-O9-H31 -5°; C6-C10-C11-O12 -23°; C10-C11-O12-H35 -64°; hydrogen bond O9-H···O12 1.82 Å; hydrogen bond O12-H···O16 1.92 Å | 7.01 |
| 3 | C1-C2-C5-C6 66°; C5-C6-C7-O8 31°; C6-C7-O9-H31 -180°; C6-C10-C11-O12 77°; C10-C11-O12-H35 -84° | 9.10 |
| 4 | C1-C2-C5-C6 -178°; C5-C6-C7-O8 -15°; C6-C7-O9-H31 177°; C6-C10-C11-O12 59°; C10-C11-O12-H35 177° | 9.75 |
| 5 | C1-C2-C5-C6 -48°; C5-C6-C7-O8 17°; C6-C7-O9-H31 -177°; C6-C10-C11-O12 -65°; C10-C11-O12-H35 -177° | 10.47 |

C=C[C@@H](C[C@H](C=C)[S@](C)=O)c1ccc(Cl)cc1:

| conformer | shape | ΔE (kJ/mol) |
| --- | --- | --- |
| 1 | C1-C2-C3-C4 111°; C2-C3-C4-C5 177°; C3-C4-C5-C6 -178°; C4-C5-C6-C7 119°; C4-C5-S8-C9 179° | 0.00 |
| 2 | C1-C2-C3-C4 118°; C2-C3-C4-C5 -63°; C3-C4-C5-C6 -66°; C4-C5-C6-C7 122°; C4-C5-S8-C9 -177° | 1.49 |
| 3 | C1-C2-C3-C4 117°; C2-C3-C4-C5 -65°; C3-C4-C5-C6 -75°; C4-C5-C6-C7 142°; C4-C5-S8-C9 66° | 2.54 |
| 4 | C1-C2-C3-C4 -13°; C2-C3-C4-C5 -69°; C3-C4-C5-C6 -68°; C4-C5-C6-C7 119°; C4-C5-S8-C9 -180° | 3.68 |
| 5 | C1-C2-C3-C4 117°; C2-C3-C4-C5 -178°; C3-C4-C5-C6 -171°; C4-C5-C6-C7 -8°; C4-C5-S8-C9 51° | 4.29 |

C=C[C@H](C[C@H](C=C)[S@@](C)=O)c1ccc(Cl)cc1:

| conformer | shape | ΔE (kJ/mol) |
| --- | --- | --- |
| 1 | C1-C2-C3-C4 3°; C2-C3-C4-C5 179°; C3-C4-C5-C6 -65°; C4-C5-C6-C7 127°; C4-C5-S8-C9 -163° | 0.00 |
| 2 | C1-C2-C3-C4 -116°; C2-C3-C4-C5 -179°; C3-C4-C5-C6 -66°; C4-C5-C6-C7 123°; C4-C5-S8-C9 -166° | 0.27 |
| 3 | C1-C2-C3-C4 5°; C2-C3-C4-C5 72°; C3-C4-C5-C6 -152°; C4-C5-C6-C7 126°; C4-C5-S8-C9 -160° | 4.16 |
| 4 | C1-C2-C3-C4 3°; C2-C3-C4-C5 -178°; C3-C4-C5-C6 -62°; C4-C5-C6-C7 -37°; C4-C5-S8-C9 -171° | 5.83 |
| 5 | C1-C2-C3-C4 -115°; C2-C3-C4-C5 -178°; C3-C4-C5-C6 -65°; C4-C5-C6-C7 -36°; C4-C5-S8-C9 -171° | 6.23 |

C=C[C@H](C[C@H](C=C)[S@](C)=O)c1ccc(Cl)cc1:

| conformer | shape | ΔE (kJ/mol) |
| --- | --- | --- |
| 1 | C1-C2-C3-C4 1°; C2-C3-C4-C5 178°; C3-C4-C5-C6 -64°; C4-C5-C6-C7 124°; C4-C5-S8-C9 -178° | 0.00 |
| 2 | C1-C2-C3-C4 -115°; C2-C3-C4-C5 179°; C3-C4-C5-C6 -63°; C4-C5-C6-C7 122°; C4-C5-S8-C9 -177° | 1.21 |
| 3 | C1-C2-C3-C4 5°; C2-C3-C4-C5 177°; C3-C4-C5-C6 -70°; C4-C5-C6-C7 140°; C4-C5-S8-C9 68° | 3.54 |
| 4 | C1-C2-C3-C4 -116°; C2-C3-C4-C5 58°; C3-C4-C5-C6 -178°; C4-C5-C6-C7 119°; C4-C5-S8-C9 176° | 5.56 |
| 5 | C1-C2-C3-C4 1°; C2-C3-C4-C5 -180°; C3-C4-C5-C6 -61°; C4-C5-C6-C7 -45°; C4-C5-S8-C9 177° | 6.31 |